Bond lengths and angles, computed (gas phase, atoms numbered as in the SMILES, hydrogens last):

**C#Cc1cncc(N(C)[C@H]2C[C@H]3C[C@H]4SCC[C@]34C2)c1N**

bond: length (Å)
C1#C2: 1.208
C2-C3: 1.426
C3:C4: 1.397
C4:N5: 1.328
N5:C6: 1.341
C6:C7: 1.386
C7-N8: 1.427
N8-C9: 1.465
N8-C10: 1.460
C10-C11: 1.540
C11-C12: 1.527
C12-C13: 1.572
C13-C14: 1.542
C14-S15: 1.804
S15-C16: 1.866
C16-C17: 1.562
C17-C18: 1.514
C18-C19: 1.539
C7:C20: 1.407
C20-N21: 1.367
C20:C3: 1.403
C19-C10: 1.533
C18-C12: 1.567
C18-C14: 1.512
C1-H22: 1.062
C4-H23: 1.082
C6-H24: 1.082
C9-H25: 1.098
C9-H26: 1.088
C9-H27: 1.088
C10-H28: 1.103
C11-H29: 1.092
C11-H30: 1.089
C12-H31: 1.088
C13-H32: 1.087
C13-H33: 1.086
C14-H34: 1.092
C16-H35: 1.088
C16-H36: 1.087
C17-H37: 1.090
C17-H38: 1.090
C19-H39: 1.089
C19-H40: 1.091
N21-H41: 1.008
N21-H42: 1.006

angle: value (degrees)
C1-C2-C3: 177.5
C2-C3-C4: 121.5
C2-C3-C20: 119.8
C4-C3-C20: 118.6
C3-C4-N5: 124.2
C4-N5-C6: 116.5
N5-C6-C7: 124.8
C6-C7-N8: 124.7
C6-C7-C20: 118.2
N8-C7-C20: 117.1
C7-N8-C9: 110.5
C7-N8-C10: 114.8
C9-N8-C10: 112.3
N8-C10-C11: 112.6

**C#Cc1cncc(N(C)[C@H]2C[C@@H]3C[C@@H]4SCC[C@]34C2)c1N**

bond: length (Å)
C1#C2: 1.208
C2-C3: 1.426
C3:C4: 1.397
C4:N5: 1.328
N5:C6: 1.341
C6:C7: 1.386
C7-N8: 1.429
N8-C9: 1.467
N8-C10: 1.465
C10-C11: 1.577
C11-C12: 1.515
C12-C13: 1.550
C13-C14: 1.574
C14-S15: 1.809
S15-C16: 1.822
C16-C17: 1.525
C17-C18: 1.539
C18-C19: 1.517
C7:C20: 1.406
C20-N21: 1.367
C20:C3: 1.403
C19-C10: 1.579
C18-C12: 1.514
C18-C14: 1.556
C1-H22: 1.062
C4-H23: 1.082
C6-H24: 1.083
C9-H25: 1.088
C9-H26: 1.087
C9-H27: 1.098
C10-H28: 1.099
C11-H29: 1.087
C11-H30: 1.090
C12-H31: 1.096
C13-H32: 1.087
C13-H33: 1.086
C14-H34: 1.088
C16-H35: 1.090
C16-H36: 1.088
C17-H37: 1.090
C17-H38: 1.091
C19-H39: 1.090
C19-H40: 1.091
N21-H41: 1.006
N21-H42: 1.008

angle: value (degrees)
C1-C2-C3: 177.4
C2-C3-C4: 121.6
C2-C3-C20: 119.8
C4-C3-C20: 118.6
C3-C4-N5: 124.2
C4-N5-C6: 116.6
N5-C6-C7: 124.7
C6-C7-N8: 124.8
C6-C7-C20: 118.2
N8-C7-C20: 117.0
C7-N8-C9: 109.5
C7-N8-C10: 115.1
C9-N8-C10: 111.6
N8-C10-C11: 111.3

**C[C@]1(NC(=O)Nc2nc(Br)ncc2Cl)CCCCN1**

bond: length (Å)
C1-C2: 1.520
C2-N3: 1.468
N3-C4: 1.338
C4=O5: 1.217
C4-N6: 1.423
N6-C7: 1.357
C7:N8: 1.335
N8:C9: 1.327
C9-Br10: 1.884
C9:N11: 1.314
N11:C12: 1.345
C12:C13: 1.373
C13-Cl14: 1.720
C2-C15: 1.534
C15-C16: 1.523
C16-C17: 1.523
C17-C18: 1.523
C18-N19: 1.465
N19-C2: 1.461
C13:C7: 1.412
C1-H20: 1.089
C1-H21: 1.091
C1-H22: 1.087
N3-H23: 1.012
N6-H24: 1.008
C12-H25: 1.081
C15-H26: 1.094
C15-H27: 1.088
C16-H28: 1.093
C16-H29: 1.090
C17-H30: 1.094
C17-H31: 1.091
C18-H32: 1.089
C18-H33: 1.093
N19-H34: 1.012

angle: value (degrees)
C1-C2-N3: 110.2
C1-C2-C15: 110.8
C1-C2-N19: 108.3
N3-C2-C15: 110.7
N3-C2-N19: 103.7
C15-C2-N19: 112.8
C2-N3-C4: 124.3
N3-C4-O5: 127.0
N3-C4-N6: 116.1
O5-C4-N6: 116.8
C4-N6-C7: 132.0
N6-C7-N8: 120.4
N6-C7-C13: 120.4
N8-C7-C13: 119.2

**CP(C)[C@H]1COC(=O)[C@H]1c1ccc(F)cc1**

bond: length (Å)
C1-P2: 1.840
P2-C3: 1.838
P2-C4: 1.865
C4-C5: 1.531
C5-O6: 1.435
O6-C7: 1.354
C7=O8: 1.195
C7-C9: 1.523
C9-C10: 1.501
C10:C11: 1.395
C11:C12: 1.390
C12:C13: 1.383
C13-F14: 1.343
C13:C15: 1.383
C15:C16: 1.389
C9-C4: 1.542
C16:C10: 1.394
C1-H17: 1.090
C1-H18: 1.088
C1-H19: 1.092
C3-H20: 1.087
C3-H21: 1.092
C3-H22: 1.090
C4-H23: 1.093
C5-H24: 1.086
C5-H25: 1.092
C9-H26: 1.096
C11-H27: 1.080
C12-H28: 1.080
C15-H29: 1.080
C16-H30: 1.083

angle: value (degrees)
C1-P2-C3: 97.2
C1-P2-C4: 98.0
C3-P2-C4: 100.5
P2-C4-C5: 111.2
P2-C4-C9: 114.0
C5-C4-C9: 99.8
C4-C5-O6: 106.0
C5-O6-C7: 110.3
O6-C7-O8: 122.5
O6-C7-C9: 109.0
O8-C7-C9: 128.5
C7-C9-C10: 115.5
C7-C9-C4: 102.4
C10-C9-C4: 117.4